# Tautomeric equilibria, calculated (isolated molecules, 298.15 K, ±0.5 kcal/mol)

tautomer A: tautomer B, ΔH (A to B) (kcal/mol), ΔG (A to B) (kcal/mol)
C=C(O)NN1CCC(CO)CC1: CC(=O)NN1CCC(CO)CC1, -20.0, -21.0
CC(O)=NN1CCC(CO)CC1: CC(=O)NN1CCC(CO)CC1, -2.7, -3.3